## Calculated conformers (isolated molecules, atoms numbered as in the SMILES, hydrogens last, from a machine-learned potential, ±0.4 kJ/mol)

### CC(=O)OCS(=O)(=O)NCC#N

conformer	shape	ΔE (kJ/mol)
1	C1-C2-O4-C5 180°; C2-O4-C5-S6 -70°; O4-C5-S6-O7 -147°; C5-S6-N9-C10 81°; S6-N9-C10-C11 -74°; hydrogen bond N9-H···O3 2.10 Å	0.0
2	C1-C2-O4-C5 -173°; C2-O4-C5-S6 170°; O4-C5-S6-O7 63°; C5-S6-N9-C10 -66°; S6-N9-C10-C11 85°	8.4
3	C1-C2-O4-C5 176°; C2-O4-C5-S6 -94°; O4-C5-S6-O7 165°; C5-S6-N9-C10 89°; S6-N9-C10-C11 -171°	9.4
4	C1-C2-O4-C5 176°; C2-O4-C5-S6 -110°; O4-C5-S6-O7 58°; C5-S6-N9-C10 86°; S6-N9-C10-C11 -101°	11.1
5	C1-C2-O4-C5 174°; C2-O4-C5-S6 -79°; O4-C5-S6-O7 -116°; C5-S6-N9-C10 -66°; S6-N9-C10-C11 96°	11.8

### C1CC[C@H]2CCOCC[C@]23CCC[C@H]3OC1

conformer	shape	ΔE (kJ/mol)
1	differs in other angles	0.0
2	differs in other angles	6.5
3	differs in other angles	13.3
4	differs in other angles	23.3
5	differs in other angles	23.5

### C1CC[C@H]2CCOCC[C@@]23CCC[C@H]3OC1

conformer	shape	ΔE (kJ/mol)
1	differs in other angles	0.0
2	differs in other angles	22.9
3	differs in other angles	26.7
4	differs in other angles	28.1
5	differs in other angles	31.4